Tautomeric equilibria (computed, isolated molecules, 298.15 K, ±0.2 to 0.7 kcal/mol)

tautomer A,tautomer B,ΔH (A to B) (kcal/mol),ΔG (A to B) (kcal/mol)
O=CC=CO,O=CCC=O,5.4,3.6
COCC=NC=C(O)OC,COCC=NCC(=O)OC,-16.2,-16.9
CC#CC=CC(O)=Cc1ccc(C#N)cc1,CC#CC=CC(=O)Cc1ccc(C#N)cc1,-1.9,-2.8